**Conformers (calculated, gas phase, atoms numbered as in the SMILES, hydrogens last, ±0.4 kJ/mol)**

CN(C)CC(=O)/N=C\C(C)(C)C:

conformer	shape	energy above the lowest (kJ/mol)
1	C1-N2-C4-C5 -84°; N2-C4-C5-O6 -168°; C4-C5-N7-C8 -95°; N7-C8-C9-C10 2°	0.0
2	C1-N2-C4-C5 -85°; N2-C4-C5-O6 -168°; C4-C5-N7-C8 -93°; N7-C8-C9-C10 119°	0.0
3	C1-N2-C4-C5 64°; N2-C4-C5-O6 5°; C4-C5-N7-C8 113°; N7-C8-C9-C10 85°	2.8
4	C1-N2-C4-C5 -69°; N2-C4-C5-O6 -3°; C4-C5-N7-C8 -114°; N7-C8-C9-C10 35°	6.2

CN(C)CC(=O)/N=C\CCO:

conformer	shape	energy above the lowest (kJ/mol)
1	C1-N2-C4-C5 -77°; N2-C4-C5-O6 -179°; C4-C5-N7-C8 -101°; N7-C8-C9-C10 101°; C8-C9-C10-O11 -72°; hydrogen bond O11-H···N2 1.92 Å	0.0
2	C1-N2-C4-C5 -155°; N2-C4-C5-O6 164°; C4-C5-N7-C8 110°; N7-C8-C9-C10 -47°; C8-C9-C10-O11 -55°; hydrogen bond O11-H···N2 1.89 Å	5.1
3	C1-N2-C4-C5 -162°; N2-C4-C5-O6 -99°; C4-C5-N7-C8 -107°; N7-C8-C9-C10 -95°; C8-C9-C10-O11 81°; hydrogen bond O11-H···O6 1.95 Å	12.5
4	C1-N2-C4-C5 64°; N2-C4-C5-O6 -79°; C4-C5-N7-C8 126°; N7-C8-C9-C10 104°; C8-C9-C10-O11 -51°; hydrogen bond O11-H···O6 1.95 Å	17.5

CN(C)CC(=O)/N=C/c1ccc(N)cc1:

conformer	shape	energy above the lowest (kJ/mol)
1	C1-N2-C4-C5 71°; N2-C4-C5-O6 -8°; C4-C5-N7-C8 -147°; N7-C8-C9-C10 1°; C11-C12-N13-H27 -159°	0.0
2	C1-N2-C4-C5 -69°; N2-C4-C5-O6 -2°; C4-C5-N7-C8 -151°; N7-C8-C9-C10 0°; C11-C12-N13-H27 159°	0.3
3	C1-N2-C4-C5 -65°; N2-C4-C5-O6 -2°; C4-C5-N7-C8 -178°; N7-C8-C9-C10 179°; C11-C12-N13-H27 -159°	0.8
4	C1-N2-C4-C5 163°; N2-C4-C5-O6 104°; C4-C5-N7-C8 93°; N7-C8-C9-C10 -2°; C11-C12-N13-H27 -25°	3.6
5	C1-N2-C4-C5 74°; N2-C4-C5-O6 -171°; C4-C5-N7-C8 132°; N7-C8-C9-C10 2°; C11-C12-N13-H27 -24°	4.9

CN(C)CC(=O)/N=C\c1ccc(N)cc1:

conformer	shape	energy above the lowest (kJ/mol)
1	C1-N2-C4-C5 63°; N2-C4-C5-O6 5°; C4-C5-N7-C8 85°; N7-C8-C9-C10 -162°; C11-C12-N13-H27 -24°	0.0
2	C1-N2-C4-C5 63°; N2-C4-C5-O6 6°; C4-C5-N7-C8 85°; N7-C8-C9-C10 18°; C11-C12-N13-H27 -24°	0.2
3	C1-N2-C4-C5 161°; N2-C4-C5-O6 172°; C4-C5-N7-C8 -75°; N7-C8-C9-C10 159°; C11-C12-N13-H27 24°	2.9
4	C1-N2-C4-C5 -73°; N2-C4-C5-O6 163°; C4-C5-N7-C8 -76°; N7-C8-C9-C10 157°; C11-C12-N13-H27 -25°	3.5

CN(C)CC(=O)/N=C/c1ccco1:

conformer	shape	energy above the lowest (kJ/mol)
1	C1-N2-C4-C5 -67°; N2-C4-C5-O6 5°; C4-C5-N7-C8 147°; N7-C8-C9-C10 -1°	0.0
2	C1-N2-C4-C5 72°; N2-C4-C5-O6 -9°; C4-C5-N7-C8 -150°; N7-C8-C9-C10 1°	1.0
3	C1-N2-C4-C5 -68°; N2-C4-C5-O6 128°; C4-C5-N7-C8 132°; N7-C8-C9-C10 -1°	2.6
4	C1-N2-C4-C5 -65°; N2-C4-C5-O6 0°; C4-C5-N7-C8 180°; N7-C8-C9-C10 180°	3.6

CN(C)CC(=O)/N=C\c1ccco1:

conformer	shape	energy above the lowest (kJ/mol)
1	C1-N2-C4-C5 -66°; N2-C4-C5-O6 2°; C4-C5-N7-C8 94°; N7-C8-C9-C10 13°	0.0
2	C1-N2-C4-C5 -67°; N2-C4-C5-O6 8°; C4-C5-N7-C8 96°; N7-C8-C9-C10 178°	0.9
3	C1-N2-C4-C5 -156°; N2-C4-C5-O6 178°; C4-C5-N7-C8 82°; N7-C8-C9-C10 -179°	2.2
4	C1-N2-C4-C5 72°; N2-C4-C5-O6 -160°; C4-C5-N7-C8 92°; N7-C8-C9-C10 14°	3.6
5	C1-N2-C4-C5 -64°; N2-C4-C5-O6 -80°; C4-C5-N7-C8 99°; N7-C8-C9-C10 11°	7.2